# Conformers (computed, isolated molecules, atoms numbered as in the SMILES, hydrogens last, ±0.1 kcal/mol)

## C=CC[N@@]1C[C@@H]1c1ccc(C#N)cc1

conformer  shape                                                   relative energy (kcal/mol)
1          C1-C2-C3-N4 0°; C2-C3-N4-C5 -153°; C5-C6-C7-C8 -51°     0.00
2          C1-C2-C3-N4 123°; C2-C3-N4-C5 -153°; C5-C6-C7-C8 -51°   0.32
3          C1-C2-C3-N4 2°; C2-C3-N4-C5 87°; C5-C6-C7-C8 -54°       0.56
4          C1-C2-C3-N4 -126°; C2-C3-N4-C5 -154°; C5-C6-C7-C8 -56°  1.21

## C=CC[N@@]1C[C@H]1c1ccc(C#N)cc1

conformer  shape                                                  relative energy (kcal/mol)
1          C1-C2-C3-N4 124°; C2-C3-N4-C5 -157°; C5-C6-C7-C8 172°  0.00
2          C1-C2-C3-N4 -6°; C2-C3-N4-C5 -163°; C5-C6-C7-C8 156°   0.16
3          C1-C2-C3-N4 -125°; C2-C3-N4-C5 88°; C5-C6-C7-C8 152°   0.43
4          C1-C2-C3-N4 1°; C2-C3-N4-C5 89°; C5-C6-C7-C8 154°      0.54

## Nc1cccc(F)c1/C=C/[N+](=O)[O-]

conformer  shape                                                      relative energy (kcal/mol)
1          H14-N1-C2-C3 146°; C6-C8-C9-C10 -20°; C9-C10-N11-O12 179°  0.00
2          H14-N1-C2-C3 19°; C6-C8-C9-C10 156°; C9-C10-N11-O12 176°   0.11

## CC(=O)O[C@H]1C=C[C@H](c2ccc(C)cc2)C=C1

conformer  shape                                                  relative energy (kcal/mol)
1          C1-C2-O4-C5 -179°; C2-O4-C5-C6 79°; C7-C8-C9-C10 120°  0.00
2          C1-C2-O4-C5 180°; C2-O4-C5-C6 -64°; C7-C8-C9-C10 117°  2.83

## C#CCCc1cccc(OC(F)(F)F)c1

conformer  shape                                                                        relative energy (kcal/mol)
1          C2-C3-C4-C5 65°; C3-C4-C5-C6 87°; C8-C9-O10-C11 92°; C9-O10-C11-F12 60°      0.00
2          C2-C3-C4-C5 -65°; C3-C4-C5-C6 -88°; C8-C9-O10-C11 179°; C9-O10-C11-F12 61°   0.22
3          C2-C3-C4-C5 180°; C3-C4-C5-C6 90°; C8-C9-O10-C11 -178°; C9-O10-C11-F12 -62°  0.40
4          C2-C3-C4-C5 65°; C3-C4-C5-C6 84°; C8-C9-O10-C11 2°; C9-O10-C11-F12 60°       0.42
5          C2-C3-C4-C5 -180°; C3-C4-C5-C6 89°; C8-C9-O10-C11 1°; C9-O10-C11-F12 60°     0.42

## C=C[C@@H](OC/C=C/[SiH3])c1ccc([N+](=O)[O-])cc1

conformer  shape                                                                                       relative energy (kcal/mol)
1          C1-C2-C3-O4 2°; C2-C3-O4-C5 -163°; C3-O4-C5-C6 81°; O4-C5-C6-C7 6°; C2-C3-C9-C10 104°       0.00
2          C1-C2-C3-O4 1°; C2-C3-O4-C5 -167°; C3-O4-C5-C6 -172°; O4-C5-C6-C7 3°; C2-C3-C9-C10 -79°     0.19
3          C1-C2-C3-O4 125°; C2-C3-O4-C5 -163°; C3-O4-C5-C6 80°; O4-C5-C6-C7 7°; C2-C3-C9-C10 96°      0.26
4          C1-C2-C3-O4 124°; C2-C3-O4-C5 -171°; C3-O4-C5-C6 67°; O4-C5-C6-C7 -126°; C2-C3-C9-C10 -79°  0.39
5          C1-C2-C3-O4 -6°; C2-C3-O4-C5 -88°; C3-O4-C5-C6 -80°; O4-C5-C6-C7 -6°; C2-C3-C9-C10 97°      0.70